## Enthalpies of homolysis (computed, gas phase, 298.15 K, machine-learned potential, ±2 kJ/mol)

### CCCC(Br)S(C)=O

bond	radicals formed	enthalpy of homolysis (kJ/mol)
C-S	CCC[CH]Br + C[S]=O	217.9
C-S	CCCC(Br)[S]=O + methyl radical ([CH3])	229.9
C-Br	CCC[CH]S(C)=O + bromine atom ([Br])	286.5
C-C	ethyl radical ([CH2]C) + [CH2]C(Br)S(C)=O	371.3
C-C	methyl radical ([CH3]) + [CH2]CC(Br)S(C)=O	377.0
C-C	[CH2]CC + CS(=O)[CH]Br	377.1
C-H	CCC[C](Br)S(C)=O + hydrogen atom ([H])	401.1
C-H	CC[CH]C(Br)S(C)=O + hydrogen atom ([H])	407.6
C-H	C[CH]CC(Br)S(C)=O + hydrogen atom ([H])	415.2
C-H	[CH2]S(=O)C(Br)CCC + hydrogen atom ([H])	425.4
C-H	[CH2]CCC(Br)S(C)=O + hydrogen atom ([H])	425.6

### O=Cc1cccc(C(=O)CO)c1

bond	radicals formed	enthalpy of homolysis (kJ/mol)
C-H	O=Cc1cccc(C(=O)[CH]O)c1 + hydrogen atom ([H])	335.0
C-C	O=[C]c1cccc(C=O)c1 + [CH2]O	348.1
C-O	[CH2]C(=O)c1cccc(C=O)c1 + hydroxyl radical ([OH])	375.9
C-H	O=[C]c1cccc(C(=O)CO)c1 + hydrogen atom ([H])	381.9
C-C	formyl radical ([CH]=O) + O=C(CO)c1c[c]ccc1	412.5
C-C	O=Cc1c[c]ccc1 + O=[C]CO	420.0
O-H	[O]CC(=O)c1cccc(C=O)c1 + hydrogen atom ([H])	457.6
C-H	O=Cc1cc[c]c(C(=O)CO)c1 + hydrogen atom ([H])	470.2
C-H	O=Cc1[c]c(C(=O)CO)ccc1 + hydrogen atom ([H])	472.8
C-H	O=Cc1c[c]cc(C(=O)CO)c1 + hydrogen atom ([H])	474.2
C-H	O=Cc1[c]ccc(C(=O)CO)c1 + hydrogen atom ([H])	475.4